Computed positions (nm) and forces (kJ/mol/nm, ±9), distorted molecules. Atoms in the order of the SMILES, hydrogens last

C[C@H](c1ccccc1)[C@@H]1CO1

Energy above the relaxed shape: 357.9 kJ/mol

23
positions, forces
C -0.1968 0.0592 0.1379 -1181 -214 593
C -0.0992 -0.0456 0.0845 -5386 -1068 679
C -0.0057 0.0300 0.0231 11364 -5523 4788
C 0.0331 0.1200 -0.0549 -2790 4673 -3997
C 0.1540 0.1709 -0.1008 2198 -306 252
C 0.2744 0.1174 -0.0562 -909 1261 -1079
C 0.2732 0.0126 0.0350 -1550 -1244 1102
C 0.1521 -0.0384 0.0804 -1413 1485 -1341
C -0.1689 -0.1283 -0.0215 -680 -470 -25
C -0.1039 -0.1768 -0.1429 73 -5 -4
O -0.1935 -0.0649 -0.1471 -32 -14 112
H -0.2856 0.0110 0.1790 -118 96 90
H -0.1505 0.1190 0.2163 47 -54 -43
H -0.2289 0.1260 0.0581 15 -43 0
H -0.0751 -0.1148 0.1658 691 340 -209
H -0.0597 0.1612 -0.0915 -17 1231 -1089
H 0.1542 0.2524 -0.1719 -103 -71 70
H 0.3683 0.1573 -0.0920 -10 40 -37
H 0.3662 -0.0296 0.0706 37 -49 47
H 0.1514 -0.1204 0.1512 -208 -31 63
H -0.2543 -0.1844 0.0154 -27 -59 -8
H -0.1411 -0.2662 -0.1912 0 11 30
H 0.0000 -0.1519 -0.1606 -2 15 3

COC(=O)C(=O)C(=O)S

Energy above the relaxed shape: 276.0 kJ/mol

13
positions, forces
C 0.1044 -0.0451 -0.2302 1958 -831 4572
O 0.0224 0.0153 -0.1122 -6408 -932 -16499
C 0.0648 0.0261 -0.0084 4379 -2423 13622
O 0.1718 -0.0177 0.0281 1420 715 1038
C -0.0429 0.0600 0.0999 3570 7118 -3155
O -0.0431 0.1916 0.1075 -1343 -5023 1187
C -0.1201 -0.0439 0.1628 -1459 -2309 869
O -0.1103 -0.1633 0.1294 -126 2595 689
S -0.2363 0.0179 0.2825 -196 -1220 65
H 0.0573 -0.0468 -0.3207 -2140 159 -1575
H 0.1390 -0.1473 -0.1937 -652 1382 -493
H 0.1899 0.0184 -0.2361 589 291 -9
H -0.2042 0.1458 0.2780 407 477 -313

C=CC[C@H]1C[C@@H]1/C=C\c1ccc([N+](=O)[O-])cc1

Energy above the relaxed shape: 61.2 kJ/mol

32
positions, forces
C -0.2844 -0.1189 0.0484 -266 -1097 446
C -0.2827 -0.0706 0.1739 -821 -2012 -111
C -0.2543 0.0675 0.2154 2139 256 412
C -0.2231 0.1628 0.1019 204 -1806 1743
C -0.1370 0.2758 0.1276 411 3154 745
C -0.0836 0.1652 0.0472 60 12 -1983
C -0.0658 0.1835 -0.1003 -436 -75 431
C 0.0184 0.1163 -0.1798 645 375 -1841
C 0.1158 0.0111 -0.1451 -1038 -49 723
C 0.2402 0.0092 -0.2011 2340 23 -1862
C 0.3369 -0.0919 -0.1736 -1510 820 361
C 0.2980 -0.1883 -0.0808 603 454 -221
N 0.3958 -0.2902 -0.0469 1323 -692 273
O 0.3675 -0.3795 0.0325 -564 366 -139
O 0.5079 -0.2813 -0.0978 -573 162 -25
C 0.1746 -0.1870 -0.0168 357 -343 -793
C 0.0838 -0.0917 -0.0565 -1906 134 1468
H -0.3112 -0.2266 0.0249 441 1496 439
H -0.2583 -0.0556 -0.0337 -11 207 -483
H -0.3065 -0.1446 0.2539 153 770 -479
H -0.3325 0.1094 0.2754 -613 80 404
H -0.1635 0.0611 0.2847 -973 283 -697
H -0.3021 0.1693 0.0347 -1068 466 -1210
H -0.1619 0.3709 0.0761 321 -698 321
H -0.0911 0.2930 0.2271 -556 -285 -657
H -0.0127 0.1046 0.0962 610 -669 372
H -0.1327 0.2569 -0.1480 388 -247 296
H 0.0274 0.1461 -0.2895 -388 -242 1480
H 0.2658 0.0841 -0.2803 -203 -588 929
H 0.4353 -0.0905 -0.2182 -156 -126 23
H 0.1518 -0.2664 0.0512 -170 -120 274
H -0.0190 -0.0936 -0.0096 1260 -5 -643

N/C=C/C=C/C=C\c1ccc([N+](=O)[O-])cc1

Energy above the relaxed shape: 730.1 kJ/mol

28
positions, forces
N -0.2347 0.0503 -0.5508 -1633 864 6835
C -0.1224 0.0067 -0.4799 1134 1651 1515
C -0.0984 0.0248 -0.3335 -3973 -1008 -6410
C 0.0209 -0.0172 -0.2819 -8038 2146 7225
C 0.0368 -0.0394 -0.1507 3637 470 304
C 0.1686 -0.0571 -0.1019 2458 -2034 4535
C 0.2097 -0.0711 0.0542 208 114 -9296
C 0.1262 -0.0321 0.1539 1028 -3113 5395
C 0.0433 0.0755 0.1526 -3847 3885 -201
C -0.0433 0.1262 0.2569 8617 -10609 530
C -0.0125 0.0287 0.3792 -5502 7714 -4334
N -0.1010 0.0690 0.4783 3950 -4865 7527
O -0.0853 0.0167 0.5950 439 -1689 -1432
O -0.1635 0.1634 0.4799 -4959 6743 -2782
C 0.0623 -0.0732 0.3885 4887 -6953 -321
C 0.1420 -0.1152 0.2771 -4319 6673 -1166
H -0.2476 0.0192 -0.6394 -634 -1192 -2711
H -0.3237 0.0552 -0.4813 2464 -114 -2745
H -0.0415 -0.0108 -0.5531 -34 -179 804
H -0.2006 0.0242 -0.2928 872 494 1062
H 0.0839 -0.0412 -0.3399 8489 -2764 -7416
H -0.0255 -0.0090 -0.0764 -2410 467 1372
H 0.2508 -0.0927 -0.1709 -981 577 728
H 0.3101 -0.1137 0.0570 -423 132 769
H 0.0338 0.1258 0.0564 338 163 161
H -0.1049 0.1978 0.2690 -3834 4721 258
H 0.0686 -0.1456 0.4732 -487 1290 -331
H 0.1978 -0.1959 0.2738 2553 -3586 125

COc1ccc(C=C=COc2ccccc2)cc1

Energy above the relaxed shape: 303.8 kJ/mol

32
positions, forces
C 0.4975 0.0529 0.1243 5275 -322 123
O 0.4593 -0.0268 0.0189 469 -378 64
C 0.3340 -0.0699 0.0235 -2451 1372 879
C 0.2925 -0.1452 -0.0826 -859 -432 741
C 0.1648 -0.1887 -0.0915 -3209 -1044 -83
C 0.0685 -0.1494 0.0073 -1960 -1954 -2255
C -0.0791 -0.1922 -0.0038 1772 -1082 -865
C -0.1762 -0.1572 0.0758 2528 -784 -1922
C -0.2675 -0.1157 0.1508 -2351 3248 -701
O -0.3523 -0.0049 0.1261 1008 -510 498
C -0.3166 0.0713 0.0174 -3921 -985 -1563
C -0.4201 0.0717 -0.0842 5596 3884 -1812
C -0.3888 0.1560 -0.2074 -1664 -3094 4384
C -0.2686 0.2189 -0.2049 -718 1788 -4374
C -0.1785 0.2075 -0.1030 3821 4062 -3252
C -0.1998 0.1429 0.0090 -3189 -1473 -1085
C 0.1079 -0.0725 0.1102 -2070 2129 2859
C 0.2341 -0.0237 0.1182 2217 -2755 -3532
H 0.4959 0.0096 0.2236 -303 -638 37
H 0.4498 0.1435 0.1292 -1295 2141 -197
H 0.6150 0.0743 0.1031 -2671 -304 541
H 0.3559 -0.1821 -0.1529 2068 -537 -1717
H 0.1311 -0.2588 -0.1756 569 1195 1245
H -0.1016 -0.2708 -0.0803 285 813 481
H -0.2975 -0.1552 0.2371 -876 -1701 3164
H -0.5016 0.0122 -0.0823 -2348 -1647 439
H -0.4674 0.1548 -0.2803 222 431 -583
H -0.2508 0.2826 -0.3031 248 -1168 2263
H -0.0804 0.2708 -0.1262 -1898 -1508 1033
H -0.1356 0.1443 0.0820 3327 -134 3820
H 0.0308 -0.0336 0.1912 1459 -1021 -1738
H 0.2674 0.0342 0.1910 917 2406 3109

N#Cc1ccc(C(O)(O)CS)cc1

Energy above the relaxed shape: 24.3 kJ/mol

22
positions, forces
N -0.4950 0.0120 -0.2080 158 -203 225
C -0.3886 0.0074 -0.1618 -23 530 -326
C -0.2531 0.0161 -0.1144 132 -1317 -198
C -0.2089 0.1257 -0.0424 401 101 -289
C -0.0780 0.1282 0.0023 686 -752 70
C 0.0075 0.0181 -0.0221 -45 1350 1273
C 0.1467 0.0157 0.0423 -127 -323 -1074
O 0.2364 -0.0486 -0.0490 15 -401 756
O 0.1881 0.1469 0.0631 -805 -145 -160
C 0.1440 -0.0705 0.1723 2260 722 -1628
S 0.3063 -0.0604 0.2592 -481 40 -61
C -0.0387 -0.0920 -0.0910 -88 564 187
C -0.1667 -0.0942 -0.1384 -1344 795 -46
H -0.2718 0.2107 -0.0286 -394 274 181
H -0.0398 0.2112 0.0596 -26 77 -74
H 0.2473 0.0065 -0.1268 -162 207 91
H 0.2649 0.1413 0.1189 663 12 500
H 0.0719 -0.0306 0.2359 -1150 473 1119
H 0.1257 -0.1719 0.1459 -344 -711 -90
H 0.3784 -0.1161 0.1614 -68 -14 -52
H 0.0263 -0.1727 -0.1045 732 -1055 -302
H -0.2063 -0.1779 -0.1928 11 -226 -102